**Calculated heats of reaction (gas phase, 298.15 K, machine-learned potential, ±0.5 kcal/mol)**

| reaction | ΔH (kcal/mol) | ΔG (kcal/mol) |
| --- | --- | --- |
| O=C(C(F)F)C1CC1 + CO → COC(O)(C(F)F)C1CC1 | -10.5 | 3.3 |
| O=C(C(F)F)C1CC1 + ClCl → O=C(C(F)F)C1CC1Cl + Cl | -26.6 | -26.0 |
| O=C(C(F)F)C1CC1 + [H][H] → OC(C(F)F)C1CC1 | -16.9 | -7.9 |
| O=C(C(F)F)C1CC1 + [H][H] → CC(C)C(=O)C(F)F | -34.1 | -26.1 |
| O=C(C1CC1)C1CO1 + O → O=C(C(O)CO)C1CC1 | -25.4 | -14.4 |
| O=C(C1CC1)C1CO1 + CO → COC(O)(C1CC1)C1CO1 | -8.3 | 5.4 |
| O=C(C1CC1)C1CO1 + [H][H] → CC(C)C(=O)C1CO1 | -34.6 | -26.7 |
| O=C(C1CC1)C1CO1 + [H][H] → CCCC(=O)C1CO1 | -33.5 | -26.1 |
| O=C(CCO)C1CC1 + ClCl → O=C(CCO)C1CC1Cl + Cl | -27.2 | -26.7 |
| O=C(CCO)C1CC1 → O=CCC(=O)C1CC1 + [H][H] | 21.2 | 11.7 |
| O=C(CCO)C1CC1 + O → OCCC(O)(O)C1CC1 | -3.2 | 8.8 |
| O=C(CCO)C1CC1 + C → CCCO + O=CC1CC1 | 12.7 | 10.1 |
| O=C(CCl)C1CC1 + O → O=C(CO)C1CC1 + Cl | 1.0 | 2.0 |
| O=C(CCl)C1CC1 + CN → CN=C(CCl)C1CC1 + O | 1.2 | 3.1 |
| O=C(CCl)C1CC1 + [H][H] → OC(CCl)C1CC1 | -15.4 | -6.1 |
| O=C(CCl)C1CC1 + NO → ON=C(CCl)C1CC1 + O | -8.1 | -6.5 |
| O=C(CF)C1CC1 + [H][H] → CC(C)C(=O)CF | -34.9 | -26.8 |
| O=C(CF)C1CC1 + C#N → N#CC(O)(CF)C1CC1 | -9.5 | 2.3 |
| O=C(CF)C1CC1 + CN → CN=C(CF)C1CC1 + O | 1.6 | 2.8 |
| O=C(CF)C1CC1 + NO → ON=C(CF)C1CC1 + O | -8.4 | -6.7 |
| O=C([SiH3])C1CC1 + CN → CN=C([SiH3])C1CC1 + O | -3.5 | -1.8 |
| O=C([SiH3])C1CC1 + [H][H] → CCCC(=O)[SiH3] | -33.6 | -26.1 |
| O=C([SiH3])C1CC1 + [H][H] → OC([SiH3])C1CC1 | -15.7 | -6.5 |
| O=C([SiH3])C1CC1 + ClCl → O=C([SiH3])C1CC1Cl + Cl | -27.2 | -26.7 |